Heats of reaction (computed, isolated molecules, 298.15 K, ±0.04 eV):

| reaction | heat of reaction (eV) | Gibbs energy of reaction (eV) | log10 K |
| --- | --- | --- | --- |
| COC(=O)C1CCN(C=O)CC1 + OO -> COC(=O)C1CCN(C(=O)O)CC1 + O | -3.562 | -3.512 | 59.4 |
| FC(F)(F)c1ccc(C2CC2)cc1 + O[N+](=O)[O-] -> O=[N+]([O-])c1cc(C(F)(F)F)ccc1C1CC1 + O | -1.113 | -1.049 | 17.7 |